## Conformers, calculated (isolated molecules, atoms numbered as in the SMILES, hydrogens last, ±0.004 eV)

### Cc1nccn1[C@H](C)[C@]12OC[C@H]1CCCCS2

conformer	shape	relative energy (eV)
1	C5-N6-C7-C8 52°; N6-C7-C9-O10 68°	0.000
2	C5-N6-C7-C8 55°; N6-C7-C9-O10 70°	0.028
3	C5-N6-C7-C8 62°; N6-C7-C9-O10 -176°	0.083
4	C5-N6-C7-C8 56°; N6-C7-C9-O10 -178°	0.086
5	C5-N6-C7-C8 54°; N6-C7-C9-O10 65°	0.131

### Cc1nccn1[C@H](C)[C@]12OC[C@@H]1CCCCS2

conformer	shape	relative energy (eV)
1	C5-N6-C7-C8 56°; N6-C7-C9-O10 61°	0.000
2	C5-N6-C7-C8 56°; N6-C7-C9-O10 56°	0.017
3	C5-N6-C7-C8 -128°; N6-C7-C9-O10 65°	0.083
4	C5-N6-C7-C8 50°; N6-C7-C9-O10 -55°	0.114